Acidities, computed (isolated molecules, 298.15 K, from a machine-learned potential, ±2 kJ/mol):

**O=C(O)CCN[N+](=O)[O-]**

ion formed: atom, deprotonation enthalpy (kJ/mol)
O=C(O)CC[N-][N+](=O)[O-]: N, 1360.6
O=C([O-])CCN[N+](=O)[O-]: O, 1365.6
O=C(O)[CH-]CN[N+](=O)[O-]: C, 1459.4

**O=C(O)CCOC(F)(F)F**

O=C([O-])CCOC(F)(F)F: O, 1402.7

**O=C(O)CCOc1ccccc1**

O=C([O-])CCOc1ccccc1: O, 1416.3
O=C(O)[CH-]COc1ccccc1: C, 1481.7

**O=C(O)CCc1ccc(C(F)(F)F)cc1**

O=C([O-])CCc1ccc(C(F)(F)F)cc1: O, 1411.3
O=C(O)[CH-]Cc1ccc(C(F)(F)F)cc1: C, 1497.4